Bridge cut from copper, Cu30, calculated

Root-mean-square spreads of the atoms along three axes (Å): as cut 5.0 × 2.6 × 0.8, relaxed 3.2 × 1.9 × 1.0

Energy released: 20.2 eV, error not measured


Car cut from magnesium oxide, Mg25O25

Root-mean-square spreads of the atoms along three axes (Å): as cut 4.1 × 2.6 × 2.0, relaxed 5.1 × 2.0 × 1.6

Energy released: 26.9 eV, ±2%

As cut (Å):
Mg (-4.15, -6.25, -2.09); O (-4.15, -6.24, -0.01); O (-4.16, -4.14, -2.07); Mg (-4.20, -4.17, 0.01); Mg (-4.13, -2.07, -2.08); O (-4.14, -2.06, 0.03); Mg (-4.17, -2.12, 2.08); Mg (-4.17, 0.02, 0.03); O (-4.16, 0.01, 2.11); Mg (-4.14, 2.06, -2.09); O (-4.19, 2.09, 0.01); O (-4.16, 4.15, -2.09); Mg (-4.13, 4.16, 0.01); Mg (-2.11, -4.17, -2.06); O (-2.07, -4.17, -0.02); O (-2.11, -2.05, -2.09); Mg (-2.09, -2.06, -0.04); O (-2.09, -2.08, 2.08); Mg (-2.08, -2.07, 4.17); Mg (-2.05, 0.02, 2.06); O (-2.09, -0.00, 4.19); O (-2.08, 2.10, -2.09); Mg (-2.04, 2.04, -0.00); Mg (-2.07, 4.18, -2.06); O (-2.09, 4.16, -0.04); Mg (-0.01, -2.08, 2.06); O (0.00, -2.07, 4.19); O (-0.03, 0.04, 2.07); Mg (0.01, -0.04, 4.16); O (2.06, -2.07, 2.05); Mg (2.07, -2.05, 4.15); Mg (2.08, 0.03, 2.08); O (2.05, -0.03, 4.18); O (4.17, -6.25, -0.01); O (4.18, -4.17, -2.08); Mg (4.17, -4.17, -0.02); Mg (4.16, -2.08, -2.05); O (4.15, -2.08, -0.03); Mg (4.17, -2.07, 2.08); O (4.14, -2.08, 4.16); O (4.12, 0.01, 2.06); Mg (4.16, -0.01, 4.16); O (6.24, -6.24, -2.07); Mg (6.25, -6.19, -0.02); Mg (6.25, -4.16, -2.09); O (6.23, -4.16, 0.01); O (6.24, -2.08, -2.10); Mg (6.24, -2.07, -0.02); O (6.25, -2.06, 2.06); Mg (6.26, 0.00, 2.10)

Relaxed (Å):
Mg (-6.79, -1.25, -2.23); O (-6.90, -2.07, -0.51); O (-5.88, -2.66, -3.12); Mg (-6.68, -3.19, 1.00); Mg (-4.17, -1.86, -2.85); O (-5.16, -2.30, 1.74); Mg (-3.99, -0.98, 2.44); Mg (-5.11, -1.18, -0.03); O (-3.91, 0.15, 0.90); Mg (-5.16, 1.28, -3.15); O (-5.22, -0.13, -1.79); O (-3.45, 1.81, -2.65); Mg (-3.64, 0.99, -0.85); Mg (-5.75, -3.63, -1.48); O (-5.73, -4.60, 0.16); O (-3.91, -2.61, -0.95); Mg (-4.08, -3.75, 0.72); O (-0.99, -2.11, 0.35); Mg (-1.42, -2.90, 2.09); Mg (-1.71, -0.17, 0.97); O (-2.21, -1.23, 2.89); O (-2.39, -1.35, -3.15); Mg (-2.01, -1.79, -1.24); Mg (-2.07, 0.49, -2.82); O (-1.86, 0.22, -0.94); Mg (0.73, -1.55, 1.10); O (0.30, -2.56, 2.84); O (-0.01, 0.23, 1.81); Mg (-0.42, -0.77, 3.51); O (2.51, -1.11, 1.69); Mg (2.03, -2.03, 3.50); Mg (1.74, 0.59, 2.50); O (1.28, -0.31, 4.31); O (8.65, -4.57, 2.43); O (7.03, -4.49, -0.47); Mg (7.02, -3.96, 1.40); Mg (5.59, -3.26, -0.69); O (5.42, -2.84, 1.20); Mg (4.41, -1.53, 2.20); O (3.83, -1.60, 4.09); O (3.28, 1.50, 3.35); Mg (3.12, 0.06, 4.65); O (10.13, -3.27, -0.63); Mg (9.73, -3.49, 1.25); Mg (8.15, -2.98, -0.98); O (8.30, -2.33, 1.04); O (6.66, -1.78, -1.24); Mg (6.72, -1.21, 0.63); O (5.69, -0.03, 1.69); Mg (4.80, 1.36, 2.37)


Dumbbell cut from calcium oxide, Ca16O16, heated, 1.5 ps at each temperature

temperature (K): 300, 700, 1100, 1600, 2200
bonds left from before heating: 100%, 100%, 97%, 93%, 93%
pieces: 1, 1, 1, 1, 1
outcome: holds its shape, holds its shape, holds its shape, holds its shape, holds its shape

Relaxed (Å):
O (-8.98, -0.61, -1.41); Ca (-8.88, -0.18, 0.86); Ca (-9.04, 1.53, -1.78); O (-8.92, 1.94, 0.31); O (-6.85, -2.81, -1.04); Ca (-8.98, -2.74, -1.00); Ca (-6.54, -0.67, -1.66); O (-8.82, -2.37, 1.12); Ca (-6.70, -2.46, 1.04); O (-6.89, 1.69, -1.96); Ca (-6.74, 2.14, 0.28); O (-6.44, -0.21, 0.77); O (-4.33, -0.11, -1.76); Ca (-4.17, 0.26, 0.43); Ca (-4.70, 2.05, -2.22); O (-4.53, 2.44, 0.04); Ca (-2.12, 0.12, -2.03); O (-1.97, 0.58, 0.21); O (-2.46, 2.35, -2.38); Ca (-2.32, 2.81, -0.16); O (0.09, 0.48, -2.21); Ca (0.26, 0.86, 0.03); Ca (-0.25, 2.69, -2.64); O (-0.10, 3.07, -0.40); Ca (2.31, 0.72, -2.46); O (2.48, 1.20, -0.21); O (1.98, 2.98, -2.82); Ca (2.12, 3.44, -0.57); O (4.48, 1.17, -2.58); Ca (4.64, 1.53, -0.47); Ca (4.16, 3.25, -2.98); O (4.31, 3.61, -0.87)


Six-legged bug cut from germanium, Ge38H42, heated, 1.5 ps at each temperature

| temperature (K) | bonds left from before heating | pieces | outcome |
| --- | --- | --- | --- |
| 300 | 100% | 1 | holds its shape |
| 700 | 100% | 1 | holds its shape |
| 1100 | 100% | 1 | holds its shape |
| 1600 | 100% | 1 | holds its shape |
| 2200 | 88% | 3 | loses a piece |

Pieces at the end of 2200 K: Ge38H39, H2 (hydrogen) and H